Calculated positions (Å), displacements from the relaxed shape (Å), forces (eV/Å, ±0.009) and work on the way back, half of force times distance (eV), distorted molecules. Atoms in the order of the SMILES, hydrogens last

## C=C[C@H](CCCO)N=O

Positions:
C1 1.962 1.327 1.147
C2 1.535 -0.052 0.999
C3 0.972 -0.460 -0.265
C4 -0.339 -1.240 -0.088
C5 -1.460 -0.440 0.469
C6 -1.692 0.895 -0.280
O7 -2.129 0.444 -1.573
N8 1.944 -1.592 -0.858
O9 2.243 -1.376 -1.940
H10 1.832 2.014 0.405
H11 2.278 1.513 2.199
H12 1.631 -0.709 1.779
H13 0.945 0.342 -1.056
H14 -0.159 -2.175 0.548
H15 -0.750 -1.689 -1.028
H16 -2.309 -0.951 0.525
H17 -1.196 -0.060 1.582
H18 -0.849 1.542 -0.381
H19 -2.577 1.403 0.182
H20 -2.197 1.221 -2.195

Displacements:
C1 0.048 0.064 -0.055
C2 -0.025 -0.046 -0.005
C3 -0.038 0.057 0.024
C4 -0.017 0.009 0.032
C5 -0.041 -0.060 -0.017
C6 0.041 0.039 0.047
O7 -0.068 0.003 0.074
N8 -0.025 -0.044 -0.057
O9 -0.064 -0.015 0.002
H10 0.008 0.015 -0.010
H11 -0.025 -0.082 0.046
H12 -0.034 0.025 -0.021
H13 0.003 0.068 -0.019
H14 -0.003 -0.053 0.033
H15 -0.109 -0.079 0.069
H16 0.017 0.028 -0.050
H17 -0.057 0.003 0.090
H18 0.025 0.009 -0.041
H19 -0.005 0.014 0.053
H20 0.052 0.004 -0.020

Forces:
C1 -0.930 -6.697 3.418
C2 1.372 6.931 -1.350
C3 -0.287 -1.606 -1.643
C4 -0.083 -2.091 -0.474
C5 4.135 5.085 2.984
C6 -2.454 -1.663 -0.199
O7 0.101 1.588 -1.476
N8 -1.705 -0.051 4.395
O9 1.397 0.670 -4.460
H10 -0.150 1.775 -1.656
H11 0.011 0.627 -1.258
H12 0.206 -1.507 1.743
H13 -0.070 -0.795 0.878
H14 0.018 1.372 -0.554
H15 0.849 0.582 0.264
H16 -3.622 -2.116 0.125
H17 -0.527 -1.063 -2.151
H18 0.636 0.343 0.317
H19 1.002 -0.048 -0.046
H20 0.101 -1.337 1.146

Work:
C1 0.331
C2 0.173
C3 0.060
C4 0.016
C5 0.263
C6 0.087
O7 0.056
N8 0.103
O9 0.054
H10 -0.021
H11 0.055
H12 0.041
H13 0.035
H14 0.046
H15 0.060
H16 0.064
H17 0.083
H18 -0.003
H19 0.004
H20 0.012

Sum of the work: 1.518 eV. Energy above the relaxed shape: 1.545 eV

## C=CO[C@H](/C=C/[S@](C)=O)CO

Positions:
C1 0.047 -0.488 3.441
C2 -0.670 -0.462 2.353
O3 -0.744 0.635 1.497
C4 -1.414 0.432 0.296
C5 -0.664 -0.445 -0.695
C6 0.602 -0.841 -0.545
S7 1.321 -1.921 -1.762
C8 2.521 -0.773 -2.281
O9 0.339 -1.970 -2.908
C10 -1.650 1.849 -0.311
O11 -0.455 2.512 -0.515
H12 0.620 0.396 3.724
H13 0.002 -1.349 4.085
H14 -1.338 -1.342 1.987
H15 -2.415 -0.024 0.507
H16 -1.198 -0.698 -1.609
H17 1.199 -0.660 0.325
H18 3.193 -0.520 -1.417
H19 3.134 -1.235 -3.074
H20 2.053 0.214 -2.657
H21 -2.167 1.762 -1.280
H22 -2.286 2.341 0.432
H23 0.019 2.556 0.323

Displacements:
C1 0.031 -0.022 -0.009
C2 0.027 -0.001 0.025
O3 -0.033 0.021 0.006
C4 0.005 0.004 0.025
C5 0.017 -0.004 0.004
C6 0.033 0.019 -0.007
S7 0.037 -0.018 0.021
C8 -0.035 -0.041 -0.001
O9 0.025 0.012 -0.008
C10 -0.002 0.021 -0.030
O11 -0.020 -0.001 -0.021
H12 -0.003 0.015 -0.011
H13 0.022 -0.019 -0.008
H14 -0.028 -0.042 -0.032
H15 -0.017 -0.007 0.023
H16 0.003 0.025 0.000
H17 0.026 -0.004 -0.011
H18 -0.006 -0.004 0.011
H19 0.004 -0.029 -0.003
H20 -0.013 0.044 -0.017
H21 -0.016 -0.003 -0.037
H22 0.005 -0.029 0.015
H23 -0.014 0.036 -0.021

Forces:
C1 0.752 0.652 1.035
C2 -2.375 -1.138 -2.743
O3 0.810 -0.351 1.399
C4 -0.788 -0.393 -1.403
C5 0.008 0.346 0.427
C6 -0.668 -0.352 -0.142
S7 -1.787 0.135 -1.069
C8 1.492 2.257 -0.299
O9 0.674 -0.327 0.956
C10 -0.623 -1.260 0.662
O11 0.728 0.528 -0.141
H12 -0.074 -0.415 0.029
H13 0.104 0.000 0.027
H14 1.288 1.529 0.805
H15 0.579 0.259 -0.261
H16 0.127 -0.113 0.092
H17 0.181 0.158 0.371
H18 -0.524 -0.277 -0.710
H19 -0.357 0.215 0.330
H20 0.492 -1.747 0.555
H21 0.194 0.061 0.464
H22 -0.082 0.293 -0.267
H23 -0.149 -0.061 -0.113

Work:
C1 0.000
C2 0.066
O3 0.013
C4 0.020
C5 0.000
C6 0.014
S7 0.045
C8 0.072
O9 -0.003
C10 0.023
O11 0.006
H12 0.003
H13 -0.001
H14 0.063
H15 0.009
H16 0.001
H17 0.000
H18 0.002
H19 0.004
H20 0.046
H21 0.010
H22 0.006
H23 -0.001

Sum of the work: 0.400 eV. Energy above the relaxed shape: 0.409 eV

## OOCBr

Positions:
O1 -0.565 -1.461 0.199
O2 -0.787 -0.105 0.709
C3 -0.089 0.752 -0.205
Br4 1.879 0.529 0.083
H5 0.312 -1.731 0.638
H6 -0.233 0.403 -1.207
H7 -0.423 1.717 0.052

Displacements:
O1 0.005 0.043 0.023
O2 -0.029 0.050 0.059
C3 0.012 0.071 0.017
Br4 0.027 -0.068 0.085
H5 0.051 0.004 0.021
H6 0.056 -0.024 0.052
H7 -0.027 0.026 0.013

Forces:
O1 1.327 -0.236 0.995
O2 1.011 0.126 -1.257
C3 0.101 -2.483 1.427
Br4 -0.567 0.384 -0.060
H5 -1.719 0.819 -0.745
H6 -0.177 0.189 -0.418
H7 0.024 1.201 0.057

Work:
O1 -0.010
O2 0.049
C3 0.075
Br4 0.023
H5 0.050
H6 0.018
H7 -0.016

Sum of the work: 0.190 eV. Energy above the relaxed shape: 0.196 eV

## C/N=C(\CC1CCC1)C(C)(C)C

Positions:
C1 2.345 1.094 1.311
N2 1.782 -0.227 1.117
C3 0.557 -0.384 0.801
C4 -0.421 0.756 0.571
C5 -0.146 1.569 -0.687
C6 -0.977 2.851 -0.918
C7 -0.915 2.554 -2.432
C8 -0.698 1.137 -2.012
C9 0.028 -1.812 0.696
C10 -0.694 -2.027 -0.636
C11 -0.957 -2.043 1.849
C12 1.163 -2.825 0.806
H13 1.621 1.901 1.438
H14 2.984 1.336 0.461
H15 2.986 1.062 2.190
H16 -1.443 0.378 0.527
H17 -0.381 1.428 1.432
H18 0.913 1.817 -0.753
H19 -1.992 2.719 -0.538
H20 -0.576 3.794 -0.553
H21 -1.794 2.771 -3.033
H22 -0.045 3.026 -2.888
H23 -1.561 0.524 -1.982
H24 0.063 0.516 -2.695
H25 -1.575 -1.394 -0.735
H26 -0.032 -1.827 -1.479
H27 -1.025 -3.064 -0.705
H28 -0.454 -1.924 2.809
H29 -1.798 -1.352 1.813
H30 -1.354 -3.058 1.795
H31 1.699 -2.716 1.745
H32 0.749 -3.833 0.745
H33 1.882 -2.692 0.001

Displacements:
C1 0.000 0.000 0.000
N2 0.000 0.000 0.000
C3 0.000 0.000 0.000
C4 0.000 0.000 0.000
C5 0.000 0.000 0.000
C6 0.000 0.000 0.000
C7 0.000 0.000 0.000
C8 -0.069 0.057 0.062
C9 0.000 0.000 0.000
C10 0.000 0.000 0.000
C11 0.000 0.000 0.000
C12 0.000 0.000 0.000
H13 0.000 0.000 0.000
H14 0.000 0.000 0.000
H15 0.000 0.000 0.000
H16 0.000 0.000 0.000
H17 0.000 0.000 0.000
H18 0.000 0.000 0.000
H19 0.000 0.000 0.000
H20 0.000 0.000 0.000
H21 0.000 0.000 0.000
H22 0.000 0.000 0.000
H23 0.000 0.000 0.000
H24 0.000 0.000 0.000
H25 0.000 0.000 0.000
H26 0.000 0.000 0.000
H27 0.000 0.000 0.000
H28 0.000 0.000 0.000
H29 0.000 0.000 0.000
H30 0.000 0.000 0.000
H31 0.000 0.000 0.000
H32 0.000 0.000 0.000
H33 0.000 0.000 0.000

Forces:
C1 0.019 -0.011 0.005
N2 -0.012 -0.015 -0.007
C3 0.026 0.017 0.003
C4 -0.007 0.038 0.060
C5 -0.305 0.439 0.967
C6 0.031 0.751 0.418
C7 -0.643 0.947 0.113
C8 3.542 -2.882 -3.131
C9 0.014 -0.014 0.005
C10 0.007 0.005 -0.035
C11 0.014 -0.021 -0.007
C12 -0.048 -0.005 0.012
H13 -0.021 0.016 0.002
H14 -0.001 0.002 -0.007
H15 -0.002 0.000 -0.002
H16 0.007 0.006 0.005
H17 0.008 -0.015 0.016
H18 -0.034 -0.085 -0.160
H19 0.013 -0.004 -0.002
H20 -0.028 0.063 0.046
H21 -0.011 0.079 0.017
H22 0.035 -0.195 0.024
H23 -1.090 -0.279 0.329
H24 -1.525 1.128 1.307
H25 -0.002 0.002 0.003
H26 -0.006 0.000 0.013
H27 -0.006 0.001 0.003
H28 0.000 0.002 0.010
H29 -0.009 -0.001 0.002
H30 -0.002 0.016 -0.001
H31 0.002 0.001 0.012
H32 0.007 0.008 0.000
H33 0.025 0.002 -0.021

Work:
C1 0.000
N2 0.000
C3 0.000
C4 0.000
C5 0.000
C6 0.000
C7 0.000
C8 0.301
C9 0.000
C10 0.000
C11 0.000
C12 0.000
H13 0.000
H14 0.000
H15 0.000
H16 0.000
H17 0.000
H18 0.000
H19 0.000
H20 0.000
H21 0.000
H22 0.000
H23 0.000
H24 0.000
H25 0.000
H26 0.000
H27 0.000
H28 0.000
H29 0.000
H30 0.000
H31 0.000
H32 0.000
H33 0.000

Sum of the work: 0.301 eV. Energy above the relaxed shape: 0.320 eV